# Tautomeric equilibria (computed, isolated molecules, 298.15 K, machine-learned potential, ±0.5 kcal/mol)

| tautomer A | tautomer B | ΔH (A to B) (kcal/mol) | ΔG (A to B) (kcal/mol) |
| --- | --- | --- | --- |
| COC(=O)C(=O)CCC=O | COC(=O)C(O)=CC=CO | 5.1 | 5.5 |
| COC(=O)C(=O)CCC=O | COC(O)=C(O)C=CC=O | 27.5 | 27.4 |
| COC(=O)C(=O)CCC=O | COC(=O)C(O)=CCC=O | 2.1 | 2.1 |
| COC(=O)C(=O)CCC=O | COC(O)C(=O)C=CC=O | 22.1 | 21.9 |